## Horse cut from table salt, Na26Cl26, calculated

Root-mean-square spreads of the atoms along three axes (Å): as cut 6.6 × 3.4 × 2.0, relaxed 4.1 × 2.8 × 2.1

Energy released: 14.6 eV, ±2%

* * *

## House cut from calcium oxide, Ca19O19, heated, 1.5 ps at each temperature

| temperature (K) | bonds left from before heating | pieces | outcome |
| --- | --- | --- | --- |
| 300 | 100% | 1 | holds its shape |
| 700 | 100% | 1 | holds its shape |
| 1100 | 100% | 1 | holds its shape |
| 1600 | 94% | 1 | holds its shape |
| 2200 | 91% | 1 | bends but holds |

* * *

## Rocket cut from germanium, Ge31H44, heated, 1.5 ps at each temperature

| temperature (K) | bonds left from before heating | pieces | outcome |
| --- | --- | --- | --- |
| 300 | 100% | 1 | holds its shape |
| 700 | 100% | 1 | holds its shape |
| 1100 | 100% | 1 | holds its shape |
| 1600 | 100% | 1 | holds its shape |
| 2200 | 100% | 1 | holds its shape |

* * *

## Rocket cut from potassium bromide, K23Br23, heated, 1.5 ps at each temperature

| temperature (K) | bonds left from before heating | pieces | outcome |
| --- | --- | --- | --- |
| 300 | 100% | 1 | bends but holds |
| 700 | 98% | 1 | bends but holds |
| 1100 | 94% | 1 | bends but holds |
| 1600 | 67% | 1 | loses its order |
| 2200 | 45% | 1 | loses its order |

Relaxed (Å):
Br (0.76, -5.83, 1.05); K (-1.73, -5.41, -0.74); Br (-4.49, -4.54, -1.65); K (-3.98, -1.61, -0.99); Br (-4.47, 0.73, 1.17); K (-3.02, 1.91, 3.78); Br (-2.79, 1.55, 6.97); K (-2.47, 1.02, 9.95); Br (-2.42, -0.22, 12.93); K (-2.25, -3.38, 12.95); Br (-2.40, 5.13, -2.75); K (-3.92, 3.27, -0.68); Br (1.29, 2.45, -3.97); K (-1.68, 2.95, -4.74); Br (-0.74, -2.35, -0.35); K (0.11, -3.34, 2.92); Br (0.38, -3.37, 6.18); K (0.96, -3.46, 9.19); Br (0.85, -3.61, 12.40); K (1.25, -3.63, 15.65); Br (-1.91, -3.57, 15.98); Br (-2.47, 0.92, -2.48); K (-1.27, 0.65, 0.59); Br (-0.65, -0.23, 3.46); K (-0.14, -0.19, 6.49); Br (0.37, -0.32, 9.65); K (0.85, -0.35, 12.75); Br (1.17, -0.38, 15.93); K (-1.94, -0.50, 16.06); K (0.13, 3.97, -1.23); Br (-1.60, 3.71, 1.44); K (2.42, -3.47, -0.25); Br (3.21, -2.38, 2.62); K (3.46, -2.67, 5.73); Br (4.05, -2.99, 8.93); K (4.14, -3.22, 12.10); Br (4.35, -3.48, 15.21); K (0.41, -0.47, -2.68); Br (1.82, 1.43, -0.12); K (2.35, 0.62, 2.93); Br (3.01, 0.48, 6.08); K (3.54, 0.14, 9.15); Br (3.99, -0.01, 12.32); K (4.27, -0.42, 15.41); Br (3.22, -1.84, -2.85); K (3.79, 1.15, -2.55)